Calculated electron affinities of radicals (isolated molecules, 298.15 K, ±0.6 kcal/mol)

{"radical": "CN(C)[CH]C(=O)c1ccccc1", "anion": "CN(C)[CH-]C(=O)c1ccccc1", "electron_affinity_kcal_per_mol": 32.2}
{"radical": "CN(C)c1cccc(C(=O)[CH]Br)c1", "anion": "CN(C)c1cccc(C(=O)[CH-]Br)c1", "electron_affinity_kcal_per_mol": 52.7}